# Enthalpies of isomers, calculated (gas phase, 298.15 K, ±0.016 eV)

## C4H10FO4P

isomer,enthalpy above the lowest of these (eV)
C[C@@H](CCF)OP(=O)(O)O,0.000
COP(=O)(OC)OCCF,1.326

## C10H16N2O4S

isomer,enthalpy above the lowest of these (eV)
CO[C@@H]1CC[C@](C#N)(C(C)=O)[C@@H](S(N)(=O)=O)C1,0.000
CO[C@@H]1CC[C@@](C#N)(C(C)=O)[C@@H](S(N)(=O)=O)C1,0.167
CO[C@@H]1CC[C@@](C#N)(C(C)=O)[C@H](S(N)(=O)=O)C1,0.044
CO[C@@H]1CC[C@](C#N)(C(C)=O)[C@H](S(N)(=O)=O)C1,0.259